Calculated bond strengths (gas phase, 298.15 K, ±0.019 eV)

CC(=O)CCC(C)=O:

bond: radicals formed; bond dissociation enthalpy (eV)
C-H: [CH2]C(=O)CCC(C)=O + [H] (hydrogen atom); 4.191
C-H: CC(=O)[CH]CC(C)=O + [H] (hydrogen atom); 4.070
C-C: [CH3] (methyl radical) + CC(=O)CC[C]=O; 3.730
C-C: C[C]=O (acetyl radical) + [CH2]CC(C)=O; 3.716
C-C: [CH2]C(C)=O + [CH2]C(C)=O; 3.503

CC(=O)CCN:

N-H: CC(=O)CC[NH] + [H] (hydrogen atom); 4.374
C-H: [CH2]C(=O)CCN + [H] (hydrogen atom); 4.182
C-H: CC(=O)[CH]CN + [H] (hydrogen atom); 4.059
C-H: CC(=O)C[CH]N + [H] (hydrogen atom); 3.992
C-N: [CH2]CC(C)=O + [NH2] (amino radical); 3.769
C-C: C[C]=O (acetyl radical) + [CH2]CN; 3.701
C-C: [CH3] (methyl radical) + NCC[C]=O; 3.688
C-C: [CH2]C(C)=O + [CH2]N; 3.394

CC(=O)COC(F)(F)F:

C-F: CC(=O)CO[C](F)F + [F] (fluorine atom); 5.556
C-O: CC(=O)C[O] + F[C](F)F; 4.456
C-H: [CH2]C(=O)COC(F)(F)F + [H] (hydrogen atom); 4.151
C-O: [CH2]C(C)=O + [O]C(F)(F)F; 3.914
C-H: CC(=O)[CH]OC(F)(F)F + [H] (hydrogen atom); 3.903
C-C: [CH3] (methyl radical) + O=[C]COC(F)(F)F; 3.761
C-C: C[C]=O (acetyl radical) + [CH2]OC(F)(F)F; 3.539

CC(=O)CS:

C-H: [CH2]C(=O)CS + [H] (hydrogen atom); 4.171
S-H: CC(=O)C[S] + [H] (hydrogen atom); 3.802
C-C: [CH3] (methyl radical) + O=[C]CS; 3.679
C-H: CC(=O)[CH]S + [H] (hydrogen atom); 3.539
C-C: C[C]=O (acetyl radical) + [CH2]S; 3.322
C-S: [CH2]C(C)=O + [SH] (sulfanyl radical); 2.964